## Computed heats of reaction (isolated molecules, 298.15 K, ±3 kJ/mol)

reaction                                                                                                       type                                             reaction enthalpy (kJ/mol)  ΔG (kJ/mol)
C#Cc1cc(C#C)[nH]n1 + ClCl (chlorine) ⇌ C#Cc1n[nH]c(C#C)c1Cl + Cl (hydrogen chloride)                           chlorination of the aromatic ring                -105.4                      -103.9
O=Cc1cccc2cc(S)[nH]c12 + [H][H] (hydrogen) ⇌ OCc1cccc2cc(S)[nH]c12                                             hydrogenation of the C=O bond                    -48.9                       -13.8
CSC(N)(C#N)Cc1ccc(C#N)cc1 + O[N+](=O)[O-] (nitric acid) ⇌ CSC(N)(C#N)Cc1ccc(C#N)c([N+](=O)[O-])c1 + O (water)  nitration of the aromatic ring with nitric acid  -95.9                       -88.9
CC(=O)OC1CC(C(F)(F)F)CO1 + ClCl (chlorine) ⇌ CC(=O)OC1OCC(C(F)(F)F)C1Cl + Cl (hydrogen chloride)               chlorination of a saturated carbon               -107.7                      -104.3
N#Cc1ccc(C2C=CC2)cc1 + Br (hydrogen bromide) ⇌ N#Cc1ccc(C2CCC2Br)cc1                                           addition of hydrogen bromide to the C=C bond     -93.5                       -47.6
NC1CCCCC1Sc1ccccc1 + ClCl (chlorine) ⇌ NC1CCCCC1Sc1ccc(Cl)cc1 + Cl (hydrogen chloride)                         chlorination of the aromatic ring                -121.8                      -119.2